## Heats of reaction, calculated (isolated molecules, 298.15 K, ±0.7 kcal/mol)

{"reaction": "CC(C)CNS(=O)(=O)CC(F)(F)F + ClCl (chlorine) = CC(C)CNS(=O)(=O)C(Cl)C(F)(F)F + Cl (hydrogen chloride)", "reaction_enthalpy_kcal_per_mol": -20.8}
{"reaction": "CC(C)CNS(=O)(=O)CC(F)(F)F + ClCl (chlorine) = CC(CCl)CNS(=O)(=O)CC(F)(F)F + Cl (hydrogen chloride)", "reaction_enthalpy_kcal_per_mol": -28.0}
{"reaction": "CC(C)CNS(=O)(=O)CC(F)(F)F + C (methane) = CCS(=O)(=O)NCC(C)C + FC(F)F (fluoroform)", "reaction_enthalpy_kcal_per_mol": 2.2}
{"reaction": "CC(C)CNS(=O)(=O)CCN + ClCl (chlorine) = CC(C)(Cl)CNS(=O)(=O)CCN + Cl (hydrogen chloride)", "reaction_enthalpy_kcal_per_mol": -33.7}
{"reaction": "CC(C)CNS(=O)(=O)CCN + ClCl (chlorine) = CC(C)CNS(=O)(=O)C(Cl)CN + Cl (hydrogen chloride)", "reaction_enthalpy_kcal_per_mol": -27.9}
{"reaction": "CC(C)CNS(=O)(=O)CCN + C (methane) = CCC (propane) + CCNS(=O)(=O)CCN", "reaction_enthalpy_kcal_per_mol": 3.4}
{"reaction": "CC(C)CNS(=O)(=O)CCl + ClCl (chlorine) = CC(C)(Cl)CNS(=O)(=O)CCl + Cl (hydrogen chloride)", "reaction_enthalpy_kcal_per_mol": -33.7}
{"reaction": "CC(C)CNS(=O)(=O)CCl + ClCl (chlorine) = CC(C)CNS(=O)(=O)C(Cl)Cl + Cl (hydrogen chloride)", "reaction_enthalpy_kcal_per_mol": -23.3}
{"reaction": "CC(C)CNS(=O)(=O)CCl + O (water) = CC(C)CNS(=O)(=O)CO + Cl (hydrogen chloride)", "reaction_enthalpy_kcal_per_mol": 1.8}
{"reaction": "CC(C)CNS(=O)(=O)CCl + C (methane) = CC(C)C (isobutane) + CNS(=O)(=O)CCl", "reaction_enthalpy_kcal_per_mol": 5.0}
{"reaction": "CC(C)CNS(=O)(=O)CO + C (methane) = CC (ethane) + CCCNS(=O)(=O)CO", "reaction_enthalpy_kcal_per_mol": 4.6}
{"reaction": "CC(C)CNS(=O)(=O)CO + ClCl (chlorine) = CC(CCl)CNS(=O)(=O)CO + Cl (hydrogen chloride)", "reaction_enthalpy_kcal_per_mol": -29.2}
{"reaction": "CC(C)CNS(=O)(=O)CO = CC(C)CNS(=O)(=O)C=O + [H][H] (hydrogen)", "reaction_enthalpy_kcal_per_mol": 26.0}
{"reaction": "CC(C)CNS(=O)(=O)CO + ClCl (chlorine) = CC(C)C(Cl)NS(=O)(=O)CO + Cl (hydrogen chloride)", "reaction_enthalpy_kcal_per_mol": -30.1}
{"reaction": "CC(C)CNS(=O)(=O)CS + C (methane) = CC (ethane) + CCCNS(=O)(=O)CS", "reaction_enthalpy_kcal_per_mol": 4.7}
{"reaction": "CC(C)CNS(=O)(=O)CS + ClCl (chlorine) = CC(C)C(Cl)NS(=O)(=O)CS + Cl (hydrogen chloride)", "reaction_enthalpy_kcal_per_mol": -30.2}
{"reaction": "CC(C)CNS(=O)(=O)CS + C (methane) = CCC (propane) + CCNS(=O)(=O)CS", "reaction_enthalpy_kcal_per_mol": 4.8}
{"reaction": "CC(C)CNS(=O)(=O)CS + ClCl (chlorine) = CC(C)CNS(=O)(=O)C(S)Cl + Cl (hydrogen chloride)", "reaction_enthalpy_kcal_per_mol": -23.4}
{"reaction": "CC(C)CNS(=O)(=O)Cc1ccccc1 + ClCl (chlorine) = CC(C)C(Cl)NS(=O)(=O)Cc1ccccc1 + Cl (hydrogen chloride)", "reaction_enthalpy_kcal_per_mol": -32.7}
{"reaction": "CC(C)CNS(=O)(=O)Cc1ccccc1 + O[N+](=O)[O-] (nitric acid) = CC(C)CNS(=O)(=O)Cc1ccccc1[N+](=O)[O-] + O (water)", "reaction_enthalpy_kcal_per_mol": -28.1}
{"reaction": "CC(C)CNS(=O)(=O)Cc1ccccc1 + ClCl (chlorine) = CC(C)CNS(=O)(=O)C(Cl)c1ccccc1 + Cl (hydrogen chloride)", "reaction_enthalpy_kcal_per_mol": -24.0}
{"reaction": "CC(C)CNS(=O)(=O)Cc1ccccc1 + O[N+](=O)[O-] (nitric acid) = CC(C)CNS(=O)(=O)Cc1ccc([N+](=O)[O-])cc1 + O (water)", "reaction_enthalpy_kcal_per_mol": -29.8}
{"reaction": "CC(C)CS(=O)(=O)NCBr + ClCl (chlorine) = CC(C)C(Cl)S(=O)(=O)NCBr + Cl (hydrogen chloride)", "reaction_enthalpy_kcal_per_mol": -23.9}
{"reaction": "CC(C)CS(=O)(=O)NCBr + Cl (hydrogen chloride) = CC(C)CS(=O)(=O)NCCl + Br (hydrogen bromide)", "reaction_enthalpy_kcal_per_mol": 1.5}
{"reaction": "CC(C)CS(=O)(=O)NCBr + C (methane) = CCC (propane) + CCS(=O)(=O)NCBr", "reaction_enthalpy_kcal_per_mol": 3.2}
{"reaction": "CC(C)CS(=O)(=O)NCBr + ClCl (chlorine) = CC(C)(Cl)CS(=O)(=O)NCBr + Cl (hydrogen chloride)", "reaction_enthalpy_kcal_per_mol": -30.5}
{"reaction": "CC(C)CS(=O)(=O)NCC#N + C (methane) = CC(C)C (isobutane) + CS(=O)(=O)NCC#N", "reaction_enthalpy_kcal_per_mol": 3.5}
{"reaction": "CC(C)CS(=O)(=O)NCC#N + ClCl (chlorine) = CC(CCl)CS(=O)(=O)NCC#N + Cl (hydrogen chloride)", "reaction_enthalpy_kcal_per_mol": -27.0}
{"reaction": "CC(C)CS(=O)(=O)NCC#N + O (water) = CC(C)CS(=O)(=O)NCC(N)=O", "reaction_enthalpy_kcal_per_mol": -21.6}
{"reaction": "CC(C)CS(=O)(=O)NCC#N + ClCl (chlorine) = CC(C)(Cl)CS(=O)(=O)NCC#N + Cl (hydrogen chloride)", "reaction_enthalpy_kcal_per_mol": -29.1}
{"reaction": "CC(C)CS(=O)(=O)NCC(=O)O + ClCl (chlorine) = CC(C)CS(=O)(=O)NC(Cl)C(=O)O + Cl (hydrogen chloride)", "reaction_enthalpy_kcal_per_mol": -27.4}
{"reaction": "CC(C)CS(=O)(=O)NCC(=O)O + ClCl (chlorine) = CC(C)(Cl)CS(=O)(=O)NCC(=O)O + Cl (hydrogen chloride)", "reaction_enthalpy_kcal_per_mol": -29.8}
{"reaction": "CC(C)CS(=O)(=O)NCC(=O)O + CN (methylamine) = CNC(=O)CNS(=O)(=O)CC(C)C + O (water)", "reaction_enthalpy_kcal_per_mol": -7.7}
{"reaction": "CC(C)CS(=O)(=O)NCC(=O)O = CNS(=O)(=O)CC(C)C + O=C=O (carbon dioxide)", "reaction_enthalpy_kcal_per_mol": -6.1}
{"reaction": "CC(C)CS(=O)(=O)NCC(C)(C)C + C (methane) = CC(C)C (isobutane) + CCNS(=O)(=O)CC(C)C", "reaction_enthalpy_kcal_per_mol": 6.0}
{"reaction": "CC(C)CS(=O)(=O)NCC(C)(C)C + ClCl (chlorine) = CC(C)CS(=O)(=O)NCC(C)(C)CCl + Cl (hydrogen chloride)", "reaction_enthalpy_kcal_per_mol": -29.5}
{"reaction": "CC(C)CS(=O)(=O)NCC(C)(C)C + C (methane) = CCC (propane) + CCS(=O)(=O)NCC(C)(C)C", "reaction_enthalpy_kcal_per_mol": 3.9}
{"reaction": "CC(C)CS(=O)(=O)NCC(C)(C)C + ClCl (chlorine) = CC(C)C(Cl)S(=O)(=O)NCC(C)(C)C + Cl (hydrogen chloride)", "reaction_enthalpy_kcal_per_mol": -27.3}
{"reaction": "CC(C)CS(=O)(=O)NCC1CC1 + ClCl (chlorine) = CC(C)C(Cl)S(=O)(=O)NCC1CC1 + Cl (hydrogen chloride)", "reaction_enthalpy_kcal_per_mol": -26.5}
{"reaction": "CC(C)CS(=O)(=O)NCC1CC1 + C (methane) = CC(C)C (isobutane) + CS(=O)(=O)NCC1CC1", "reaction_enthalpy_kcal_per_mol": 2.8}
{"reaction": "CC(C)CS(=O)(=O)NCC1CC1 + C (methane) = CCC (propane) + CCS(=O)(=O)NCC1CC1", "reaction_enthalpy_kcal_per_mol": 3.7}
{"reaction": "CC(C)CS(=O)(=O)NCC1CC1 + [H][H] (hydrogen) = CCCCNS(=O)(=O)CC(C)C", "reaction_enthalpy_kcal_per_mol": -35.2}
{"reaction": "CC(C)CS(=O)(=O)NCC=O + CO (methanol) = COC(O)CNS(=O)(=O)CC(C)C", "reaction_enthalpy_kcal_per_mol": -13.9}
{"reaction": "CC(C)CS(=O)(=O)NCC=O + C#N (hydrogen cyanide) = CC(C)CS(=O)(=O)NCC(O)C#N", "reaction_enthalpy_kcal_per_mol": -14.0}
{"reaction": "CC(C)CS(=O)(=O)NCC=O + C (methane) = C=O (formaldehyde) + CCNS(=O)(=O)CC(C)C", "reaction_enthalpy_kcal_per_mol": 9.9}
{"reaction": "CC(C)CS(=O)(=O)NCC=O + C (methane) = CCC (propane) + CCS(=O)(=O)NCC=O", "reaction_enthalpy_kcal_per_mol": 3.7}